Reaction energies, calculated (gas phase, 298.15 K, machine-learned potential, ±3 kJ/mol)

| reaction | ΔH (kJ/mol) |
| --- | --- |
| c1nsc2c1CCNC2 + ClCl = ClC1NCCc2cnsc21 + Cl | -143 |
| c1nsc2c1CCNC2 + ClCl = ClC1Cc2cnsc2CN1 + Cl | -147 |